Heats of reaction (calculated, isolated molecules, 298.15 K, ±0.7 kcal/mol)

reaction,type,ΔH (kcal/mol),Gibbs energy of reaction (kcal/mol)
Oc1cc(-c2ccncc2)ccn1 + chlorine (ClCl) ⇌ Oc1cc(-c2ccncc2)c(Cl)cn1 + hydrogen chloride (Cl),chlorination of the aromatic ring,-26.0,-25.5
Oc1cc(-c2ccncc2)ccn1 + nitric acid (O[N+](=O)[O-]) ⇌ O=[N+]([O-])c1cc(-c2ccncc2)cc(O)n1 + water (O),nitration of the aromatic ring with nitric acid,-28.0,-26.5
Oc1cc(-c2ccncc2)ccn1 + nitric acid (O[N+](=O)[O-]) ⇌ O=[N+]([O-])c1cnc(O)cc1-c1ccncc1 + water (O),nitration of the aromatic ring with nitric acid,-24.0,-22.6
Oc1cc(-c2ccncc2)ccn1 + chlorine (ClCl) ⇌ Oc1nccc(-c2ccncc2)c1Cl + hydrogen chloride (Cl),chlorination of the aromatic ring,-25.0,-24.4
Oc1cc(Br)ccn1 + chlorine (ClCl) ⇌ Oc1nccc(Br)c1Cl + hydrogen chloride (Cl),chlorination of the aromatic ring,-25.0,-24.4
Oc1cc(Br)ccn1 + hydrogen chloride (Cl) ⇌ Oc1cc(Cl)ccn1 + hydrogen bromide (Br),exchange of bromine for chlorine,0.9,0.9
Oc1cc(Br)ccn1 + nitric acid (O[N+](=O)[O-]) ⇌ O=[N+]([O-])c1c(Br)ccnc1O + water (O),nitration of the aromatic ring with nitric acid,-19.4,-18.3
Oc1cc(Br)ccn1 + nitric acid (O[N+](=O)[O-]) ⇌ O=[N+]([O-])c1cnc(O)cc1Br + water (O),nitration of the aromatic ring with nitric acid,-22.0,-20.7
Oc1cc(C2CCC2)ccn1 + chlorine (ClCl) ⇌ Oc1cc(C2CCC2Cl)ccn1 + hydrogen chloride (Cl),chlorination of a saturated carbon,-32.5,-31.8
Oc1cc(C2CCC2)ccn1 + chlorine (ClCl) ⇌ Oc1cc(C2CC(Cl)C2)ccn1 + hydrogen chloride (Cl),chlorination of a saturated carbon,-32.0,-31.3
Oc1cc(C2CCC2)ccn1 + hydrogen ([H][H]) ⇌ CCCCc1ccnc(O)c1,opening of the four-membered ring with hydrogen,-34.2,-27.1
Oc1cc(C2CCC2)ccn1 + nitric acid (O[N+](=O)[O-]) ⇌ O=[N+]([O-])c1c(C2CCC2)ccnc1O + water (O),nitration of the aromatic ring with nitric acid,-24.6,-22.4
Oc1cc(C2CO2)ccn1 + chlorine (ClCl) ⇌ Oc1nccc(C2CO2)c1Cl + hydrogen chloride (Cl),chlorination of the aromatic ring,-26.7,-26.1
Oc1cc(C2CO2)ccn1 + water (O) ⇌ OCC(O)c1ccnc(O)c1,opening of the epoxide with water,-21.4,-10.5
Oc1cc(C2CO2)ccn1 + chlorine (ClCl) ⇌ Oc1cc(C2CO2)c(Cl)cn1 + hydrogen chloride (Cl),chlorination of the aromatic ring,-27.7,-27.2
Oc1cc(C2CO2)ccn1 + nitric acid (O[N+](=O)[O-]) ⇌ O=[N+]([O-])c1cc(C2CO2)cc(O)n1 + water (O),nitration of the aromatic ring with nitric acid,-28.3,-26.9
Oc1cc(CF)ccn1 + nitric acid (O[N+](=O)[O-]) ⇌ O=[N+]([O-])c1cc(CF)cc(O)n1 + water (O),nitration of the aromatic ring with nitric acid,-28.3,-26.9
Oc1cc(CF)ccn1 + chlorine (ClCl) ⇌ Oc1cc(CF)cc(Cl)n1 + hydrogen chloride (Cl),chlorination of the aromatic ring,-30.2,-29.7
Oc1cc(CF)ccn1 + nitric acid (O[N+](=O)[O-]) ⇌ O=[N+]([O-])c1cnc(O)cc1CF + water (O),nitration of the aromatic ring with nitric acid,-28.3,-26.1
Oc1cc(CF)ccn1 + chlorine (ClCl) ⇌ Oc1nccc(CF)c1Cl + hydrogen chloride (Cl),chlorination of the aromatic ring,-27.4,-26.6
Oc1cc(OC(F)(F)F)ccn1 + chlorine (ClCl) ⇌ Oc1cc(OC(F)(F)F)cc(Cl)n1 + hydrogen chloride (Cl),chlorination of the aromatic ring,-29.5,-28.9
Oc1cc(OC(F)(F)F)ccn1 + nitric acid (O[N+](=O)[O-]) ⇌ O=[N+]([O-])c1cc(OC(F)(F)F)cc(O)n1 + water (O),nitration of the aromatic ring with nitric acid,-26.8,-25.3
Oc1cc(OC(F)(F)F)ccn1 + nitric acid (O[N+](=O)[O-]) ⇌ O=[N+]([O-])c1c(OC(F)(F)F)ccnc1O + water (O),nitration of the aromatic ring with nitric acid,-18.3,-16.4
Oc1cc(OC(F)(F)F)ccn1 + chlorine (ClCl) ⇌ Oc1nccc(OC(F)(F)F)c1Cl + hydrogen chloride (Cl),chlorination of the aromatic ring,-24.0,-23.4